Proton affinity by substituent (calculated, isolated molecules, 298.15 K, machine-learned potential, ±0.02 eV):

substituent	molecule	product	proton affinity (eV)
nitro	NC(C(=O)OCC(F)(F)F)[N+](=O)[O-]	NC(C(=[OH+])OCC(F)(F)F)[N+](=O)[O-]	8.049
fluoro	NC(F)C(=O)OCC(F)(F)F	NC(F)C(=[OH+])OCC(F)(F)F	8.152
cyano	N#CC(N)C(=O)OCC(F)(F)F	N#CC(N)C(=[OH+])OCC(F)(F)F	8.172
chloro	NC(Cl)C(=O)OCC(F)(F)F	NC(Cl)C(=[OH+])OCC(F)(F)F	8.238
bromo	NC(Br)C(=O)OCC(F)(F)F	NC(Br)C(=[OH+])OCC(F)(F)F	8.248
trifluoromethyl	NC(C(=O)OCC(F)(F)F)C(F)(F)F	NC(C(=[OH+])OCC(F)(F)F)C(F)(F)F	8.327
formyl	NC(C=O)C(=O)OCC(F)(F)F	NC(C=O)C(=[OH+])OCC(F)(F)F	8.397
methylsulfonyl	CS(=O)(=O)C(N)C(=O)OCC(F)(F)F	CS(=O)(=O)C(N)C(=[OH+])OCC(F)(F)F	8.398
carboxy	NC(C(=O)O)C(=O)OCC(F)(F)F	NC(C(=O)O)C(=[OH+])OCC(F)(F)F	8.475
mercapto	NC(S)C(=O)OCC(F)(F)F	NC(S)C(=[OH+])OCC(F)(F)F	8.514
methylthio	CSC(N)C(=O)OCC(F)(F)F	CSC(N)C(=[OH+])OCC(F)(F)F	8.628
acetoxy	CC(=O)OC(N)C(=O)OCC(F)(F)F	CC(=O)OC(N)C(=[OH+])OCC(F)(F)F	8.678
H	NCC(=O)OCC(F)(F)F	NCC(=[OH+])OCC(F)(F)F	8.705